Proton affinities of OCCC=CC(F)(F)F, calculated (isolated molecules, 298.15 K, machine-learned potential, ±2 kJ/mol):

ion formed: atom, proton affinity (kJ/mol)
[OH2+]CCC=CC(F)(F)F: O, 784